Conformers (calculated, gas phase, atoms numbered as in the SMILES, hydrogens last, ±0.1 kcal/mol)

O=S(=O)(c1cccc(CCO)c1)[C@H]1C[C@H]2CCCC[C@@]2(Cl)C1

conformer: shape | relative energy (kcal/mol)
- 1: O1-S2-C4-C5 -35°; C7-C8-C9-C10 86°; C8-C9-C10-O11 65°; C9-C10-O11-H30 -65°; O1-S2-C13-C14 177°; C14 on C15 equatorial; Cl21 on C20 equatorial; C22 on C20 axial | 0.00
- 2: O1-S2-C4-C5 -139°; C7-C8-C9-C10 -97°; C8-C9-C10-O11 -64°; C9-C10-O11-H30 175°; O1-S2-C13-C14 67°; C14 on C15 equatorial; Cl21 on C20 equatorial; C22 on C20 axial | 0.24
- 3: O1-S2-C4-C5 -146°; C7-C8-C9-C10 92°; C8-C9-C10-O11 -179°; C9-C10-O11-H30 -178°; O1-S2-C13-C14 65°; C14 on C15 equatorial; Cl21 on C20 equatorial; C22 on C20 axial | 0.54
- 4: O1-S2-C4-C5 140°; C7-C8-C9-C10 -108°; C8-C9-C10-O11 -70°; C9-C10-O11-H30 168°; O1-S2-C13-C14 177°; C14 on C15 equatorial; Cl21 on C20 equatorial; C22 on C20 axial | 0.97
- 5: O1-S2-C4-C5 -169°; C7-C8-C9-C10 -88°; C8-C9-C10-O11 64°; C9-C10-O11-H30 73°; O1-S2-C13-C14 -52°; C14 on C15 equatorial; Cl21 on C20 equatorial; C22 on C20 axial | 1.26

O=S(=O)(c1cccc(CCO)c1)[C@H]1C[C@@H]2CCCC[C@]2(Cl)C1

- 1: O1-S2-C4-C5 154°; C7-C8-C9-C10 -96°; C8-C9-C10-O11 62°; C9-C10-O11-H30 -65°; O1-S2-C13-C14 49°; C14 on C15 equatorial; Cl21 on C20 equatorial; C22 on C20 axial | 0.00
- 2: O1-S2-C4-C5 -158°; C7-C8-C9-C10 -93°; C8-C9-C10-O11 -180°; C9-C10-O11-H30 -180°; O1-S2-C13-C14 -179°; C14 on C15 equatorial; Cl21 on C20 equatorial; C22 on C20 axial | 0.42
- 3: O1-S2-C4-C5 20°; C7-C8-C9-C10 94°; C8-C9-C10-O11 -179°; C9-C10-O11-H30 -180°; O1-S2-C13-C14 178°; C14 on C15 equatorial; Cl21 on C20 equatorial; C22 on C20 axial | 0.55
- 4: O1-S2-C4-C5 -27°; C7-C8-C9-C10 83°; C8-C9-C10-O11 -68°; C9-C10-O11-H30 170°; O1-S2-C13-C14 50°; C14 on C15 equatorial; Cl21 on C20 equatorial; C22 on C20 axial | 0.75
- 5: O1-S2-C4-C5 20°; C7-C8-C9-C10 -104°; C8-C9-C10-O11 -69°; C9-C10-O11-H30 168°; O1-S2-C13-C14 179°; C14 on C15 equatorial; Cl21 on C20 equatorial; C22 on C20 axial | 1.31

O=S(=O)(c1cccc(CCO)c1)[C@H]1C[C@@H]2CCCC[C@@]2(Cl)C1

- 1: O1-S2-C4-C5 161°; C7-C8-C9-C10 86°; C8-C9-C10-O11 62°; C9-C10-O11-H30 -63°; O1-S2-C13-C14 -62°; C14 on C15 equatorial; Cl21 on C20 axial; C22 on C20 equatorial | 0.00
- 2: O1-S2-C4-C5 -18°; C7-C8-C9-C10 -94°; C8-C9-C10-O11 62°; C9-C10-O11-H30 -63°; O1-S2-C13-C14 -66°; C14 on C15 equatorial; Cl21 on C20 axial; C22 on C20 equatorial | 0.29
- 3: O1-S2-C4-C5 8°; C7-C8-C9-C10 -87°; C8-C9-C10-O11 -65°; C9-C10-O11-H30 65°; O1-S2-C13-C14 -50°; C14 on C15 equatorial; Cl21 on C20 axial; C22 on C20 equatorial | 0.29
- 4: O1-S2-C4-C5 30°; C7-C8-C9-C10 -87°; C8-C9-C10-O11 -64°; C9-C10-O11-H30 65°; O1-S2-C13-C14 65°; C14 on C15 equatorial; Cl21 on C20 axial; C22 on C20 equatorial | 0.34
- 5: O1-S2-C4-C5 14°; C7-C8-C9-C10 -90°; C8-C9-C10-O11 180°; C9-C10-O11-H30 177°; O1-S2-C13-C14 -49°; C14 on C15 equatorial; Cl21 on C20 axial; C22 on C20 equatorial | 0.92

C=CCC/C(O)=C/c1ccncc1

- 1: C1-C2-C3-C4 119°; C2-C3-C4-C5 -60°; C3-C4-C5-O6 -60°; C4-C5-O6-H21 -175°; C5-C7-C8-C9 -139° | 0.00
- 2: C1-C2-C3-C4 -118°; C2-C3-C4-C5 -61°; C3-C4-C5-O6 -60°; C4-C5-O6-H21 -173°; C5-C7-C8-C9 -142° | 0.21
- 3: C1-C2-C3-C4 116°; C2-C3-C4-C5 176°; C3-C4-C5-O6 -68°; C4-C5-O6-H21 171°; C5-C7-C8-C9 -40° | 0.23
- 4: C1-C2-C3-C4 -118°; C2-C3-C4-C5 -178°; C3-C4-C5-O6 -63°; C4-C5-O6-H21 -173°; C5-C7-C8-C9 -142° | 0.35
- 5: C1-C2-C3-C4 0°; C2-C3-C4-C5 179°; C3-C4-C5-O6 -65°; C4-C5-O6-H21 171°; C5-C7-C8-C9 143° | 0.45